**Bond dissociation enthalpies (computed, gas phase, 298.15 K, machine-learned potential, ±0.6 kcal/mol)**

**CN(C)CNS(=O)(=O)c1cccc(Br)c1**

| bond | radicals formed | bond dissociation enthalpy (kcal/mol) |
| --- | --- | --- |
| C-N | methyl radical ([CH3]) + C[N]CNS(=O)(=O)c1cccc(Br)c1 | 80.5 |
| C-N | C[N]C + [CH2]NS(=O)(=O)c1cccc(Br)c1 | 77.8 |
| C-N | [CH2]N(C)C + [NH]S(=O)(=O)c1cccc(Br)c1 | 84.4 |
| N-S | CN(C)C[NH] + O=[S](=O)c1cccc(Br)c1 | 75.2 |
| C-S | CN(C)CN[S](=O)=O + Brc1c[c]ccc1 | 84.1 |
| C-Br | CN(C)CNS(=O)(=O)c1c[c]ccc1 + bromine atom ([Br]) | 81.6 |
| C-H | [CH2]N(C)CNS(=O)(=O)c1cccc(Br)c1 + hydrogen atom ([H]) | 92.8 |
| C-H | CN(C)[CH]NS(=O)(=O)c1cccc(Br)c1 + hydrogen atom ([H]) | 91.2 |
| N-H | CN(C)C[N]S(=O)(=O)c1cccc(Br)c1 + hydrogen atom ([H]) | 103.2 |
| C-H | CN(C)CNS(=O)(=O)c1[c]ccc(Br)c1 + hydrogen atom ([H]) | 114.8 |
| C-H | CN(C)CNS(=O)(=O)c1c[c]cc(Br)c1 + hydrogen atom ([H]) | 113.2 |
| C-H | CN(C)CNS(=O)(=O)c1cc[c]c(Br)c1 + hydrogen atom ([H]) | 114.4 |
| C-H | CN(C)CNS(=O)(=O)c1[c]c(Br)ccc1 + hydrogen atom ([H]) | 115.2 |

**N#Cc1cc(Br)n[nH]1**

| bond | radicals formed | bond dissociation enthalpy (kcal/mol) |
| --- | --- | --- |
| C-C | [C]#N + Brc1c[c][nH]n1 | 136.8 |
| C-Br | N#Cc1c[c]n[nH]1 + bromine atom ([Br]) | 84.4 |
| C-H | N#Cc1[c]c(Br)n[nH]1 + hydrogen atom ([H]) | 123.1 |
| N-H | N#CC1=CC(Br)=N[N]1 + hydrogen atom ([H]) | 105.0 |

**O=CC1CN=NN1**

| bond | radicals formed | bond dissociation enthalpy (kcal/mol) |
| --- | --- | --- |
| C-C | formyl radical ([CH]=O) + [CH]1CN=NN1 | 73.8 |
| C-H | O=[C]C1CN=NN1 + hydrogen atom ([H]) | 89.6 |
| C-H | O=C[C]1CN=NN1 + hydrogen atom ([H]) | 77.1 |
| C-H | O=CC1[CH]N=NN1 + hydrogen atom ([H]) | 84.1 |
| N-H | O=CC1CN=N[N]1 + hydrogen atom ([H]) | 94.2 |

**CC(=O)c1cccc(C(=O)OCC(F)(F)F)c1**

| bond | radicals formed | bond dissociation enthalpy (kcal/mol) |
| --- | --- | --- |
| C-C | methyl radical ([CH3]) + O=[C]c1cccc(C(=O)OCC(F)(F)F)c1 | 85.9 |
| C-C | acetyl radical (C[C]=O) + O=C(OCC(F)(F)F)c1c[c]ccc1 | 98.0 |
| C-C | CC(=O)c1c[c]ccc1 + O=[C]OCC(F)(F)F | 109.4 |
| C-O | CC(=O)c1cccc([C]=O)c1 + [O]CC(F)(F)F | 100.5 |
| C-O | CC(=O)c1cccc(C([O])=O)c1 + [CH2]C(F)(F)F | 88.3 |
| C-C | [CH2]OC(=O)c1cccc(C(C)=O)c1 + F[C](F)F | 96.1 |
| C-F | CC(=O)c1cccc(C(=O)OC[C](F)F)c1 + fluorine atom ([F]) | 126.8 |
| C-H | [CH2]C(=O)c1cccc(C(=O)OCC(F)(F)F)c1 + hydrogen atom ([H]) | 96.6 |
| C-H | CC(=O)c1[c]ccc(C(=O)OCC(F)(F)F)c1 + hydrogen atom ([H]) | 112.8 |
| C-H | CC(=O)c1c[c]cc(C(=O)OCC(F)(F)F)c1 + hydrogen atom ([H]) | 113.2 |
| C-H | CC(=O)c1cc[c]c(C(=O)OCC(F)(F)F)c1 + hydrogen atom ([H]) | 114.2 |
| C-H | CC(=O)c1cccc(C(=O)O[CH]C(F)(F)F)c1 + hydrogen atom ([H]) | 99.8 |
| C-H | CC(=O)c1[c]c(C(=O)OCC(F)(F)F)ccc1 + hydrogen atom ([H]) | 113.1 |

**CCCOC(=O)c1cccc(C(N)=O)c1**

| bond | radicals formed | bond dissociation enthalpy (kcal/mol) |
| --- | --- | --- |
| C-C | methyl radical ([CH3]) + [CH2]COC(=O)c1cccc(C(N)=O)c1 | 91.0 |
| C-C | ethyl radical ([CH2]C) + [CH2]OC(=O)c1cccc(C(N)=O)c1 | 89.7 |
| C-O | [CH2]CC + NC(=O)c1cccc(C([O])=O)c1 | 90.7 |
| C-O | CCC[O] + NC(=O)c1cccc([C]=O)c1 | 101.1 |
| C-C | CCCO[C]=O + NC(=O)c1c[c]ccc1 | 107.9 |
| C-C | CCCOC(=O)c1c[c]ccc1 + N[C]=O | 100.9 |
| C-N | CCCOC(=O)c1cccc([C]=O)c1 + amino radical ([NH2]) | 98.7 |
| C-H | [CH2]CCOC(=O)c1cccc(C(N)=O)c1 + hydrogen atom ([H]) | 101.7 |
| C-H | C[CH]COC(=O)c1cccc(C(N)=O)c1 + hydrogen atom ([H]) | 99.5 |
| C-H | CC[CH]OC(=O)c1cccc(C(N)=O)c1 + hydrogen atom ([H]) | 98.1 |
| C-H | CCCOC(=O)c1[c]ccc(C(N)=O)c1 + hydrogen atom ([H]) | 113.9 |
| C-H | CCCOC(=O)c1c[c]cc(C(N)=O)c1 + hydrogen atom ([H]) | 113.1 |
| C-H | CCCOC(=O)c1cc[c]c(C(N)=O)c1 + hydrogen atom ([H]) | 111.5 |
| N-H | CCCOC(=O)c1cccc(C([NH])=O)c1 + hydrogen atom ([H]) | 111.0 |
| C-H | CCCOC(=O)c1[c]c(C(N)=O)ccc1 + hydrogen atom ([H]) | 111.9 |

**CN(C)N1CCCC1=O**

| bond | radicals formed | bond dissociation enthalpy (kcal/mol) |
| --- | --- | --- |
| C-N | methyl radical ([CH3]) + C[N]N1CCCC1=O | 67.1 |
| N-N | C[N]C + O=C1CCC[N]1 | 69.5 |
| C-H | [CH2]N(C)N1CCCC1=O + hydrogen atom ([H]) | 95.7 |
| C-H | CN(C)N1[CH]CCC1=O + hydrogen atom ([H]) | 93.0 |
| C-H | CN(C)N1C[CH]CC1=O + hydrogen atom ([H]) | 98.0 |
| C-H | CN(C)N1CC[CH]C1=O + hydrogen atom ([H]) | 94.9 |

**COc1ccc(C=NC(C)=O)cc1**

| bond | radicals formed | bond dissociation enthalpy (kcal/mol) |
| --- | --- | --- |
| C-O | methyl radical ([CH3]) + CC(=O)N=Cc1ccc([O])cc1 | 65.2 |
| C-O | methoxy radical (C[O]) + CC(=O)N=Cc1cc[c]cc1 | 103.1 |
| C-C | COc1cc[c]cc1 + [CH]=NC(C)=O | 110.2 |
| C-N | COc1ccc(C=[N])cc1 + acetyl radical (C[C]=O) | 78.9 |
| C-C | COc1ccc(C=N[C]=O)cc1 + methyl radical ([CH3]) | 67.8 |
| C-H | [CH2]Oc1ccc(C=NC(C)=O)cc1 + hydrogen atom ([H]) | 98.1 |
| C-H | COc1[c]cc(C=NC(C)=O)cc1 + hydrogen atom ([H]) | 112.7 |
| C-H | COc1c[c]c(C=NC(C)=O)cc1 + hydrogen atom ([H]) | 113.2 |
| C-H | COc1ccc([C]=NC(C)=O)cc1 + hydrogen atom ([H]) | 99.5 |
| C-H | [CH2]C(=O)N=Cc1ccc(OC)cc1 + hydrogen atom ([H]) | 96.7 |

**C#Cc1oc(-c2ccccc2)cc1F**

| bond | radicals formed | bond dissociation enthalpy (kcal/mol) |
| --- | --- | --- |
| C-C | [C]#C + Fc1[c]oc(-c2ccccc2)c1 | 149.0 |
| C-C | C#Cc1o[c]cc1F + phenyl radical ([c]1ccccc1) | 128.1 |
| C-F | C#Cc1[c]cc(-c2ccccc2)o1 + fluorine atom ([F]) | 127.7 |
| C-H | [C]#Cc1oc(-c2ccccc2)cc1F + hydrogen atom ([H]) | 121.6 |
| C-H | C#Cc1oc(-c2[c]cccc2)cc1F + hydrogen atom ([H]) | 112.8 |
| C-H | C#Cc1oc(-c2c[c]ccc2)cc1F + hydrogen atom ([H]) | 112.9 |
| C-H | C#Cc1oc(-c2cc[c]cc2)cc1F + hydrogen atom ([H]) | 113.1 |
| C-H | C#Cc1oc(-c2ccccc2)[c]c1F + hydrogen atom ([H]) | 121.2 |